Calculated geometry (gas phase, Å, at the energy minimum)

24
C9H13NO
C 1.28 3.54 -0.62
C 0.80 -0.22 -0.94
H 2.07 3.76 0.10
C 1.27 1.08 -1.14
H -2.66 -1.39 -0.03
N -2.08 -1.86 0.65
H 0.08 -2.01 2.21
H -0.70 2.72 1.05
H 0.50 4.29 -0.48
C -0.27 1.90 0.49
H -1.53 0.43 1.41
H 1.71 3.67 -1.62
H 2.06 1.25 -1.86
C -0.70 -1.89 0.22
C -0.75 0.61 0.69
C 0.75 2.15 -0.43
H 1.23 -1.04 -1.50
H 1.17 -2.64 0.96
H -2.42 -2.81 0.75
O -0.51 -2.69 -0.96
C -0.22 -0.47 -0.02
C 0.13 -2.57 1.29
H -0.25 -3.58 1.45
H -0.95 -2.24 -1.69
SMILES: Cc1ccc([C@@](C)(N)O)cc1

33
C12H19NO
H -3.01 -2.27 -0.44
H 2.85 -1.21 1.64
C 2.28 1.68 -0.01
C 0.89 1.71 0.08
H -3.03 -1.00 -2.69
H -3.02 0.29 -0.44
H 4.80 0.12 -0.53
H -1.58 -0.16 -3.22
C 0.19 0.69 0.73
C -1.94 -1.01 -2.66
H -2.81 -0.04 1.89
O -1.76 2.10 0.93
H -0.36 -0.96 -1.22
H -1.43 0.18 2.73
H -1.60 -1.92 -3.16
C -1.45 -0.98 -1.21
C 4.50 0.57 0.42
C -1.32 0.74 0.77
H 0.34 2.54 -0.35
H 2.80 2.48 -0.51
H -1.32 2.46 1.70
H -1.55 -2.26 0.54
C 2.31 -0.39 1.20
H 0.39 -1.17 1.77
H -1.73 1.15 -1.25
H 4.95 -0.02 1.22
C -1.94 0.32 -0.57
C 0.92 -0.36 1.28
C -1.91 -2.23 -0.48
C 3.01 0.62 0.55
N -1.81 -0.11 1.84
H -1.57 -3.12 -1.01
H 4.94 1.57 0.46
SMILES: Cc1ccc([C@@](N)(O)CC(C)C)cc1

27
C10H12F3NO
C -0.48 -0.17 -0.45
H 1.24 1.94 -2.48
H 1.80 -2.25 -1.86
C 1.67 -0.15 -2.28
F -3.47 0.49 2.50
O -1.05 1.78 1.75
F -2.04 0.77 4.09
H -1.95 -1.21 0.70
H -0.05 -1.08 2.77
C -1.60 -0.18 0.55
C -1.17 0.39 1.91
C 1.28 -1.33 -1.65
H -2.45 0.41 0.19
C 0.22 -1.34 -0.74
H 2.70 0.63 -3.99
H -0.07 -2.27 -0.27
C 0.96 1.01 -1.99
H 0.77 -0.12 1.73
C -2.27 0.12 2.95
F -2.34 -1.19 3.24
H 3.76 0.08 -2.70
H -0.63 1.92 -0.88
N 0.06 -0.13 2.45
C -0.10 1.01 -1.09
H -0.55 2.10 2.50
C 2.83 -0.14 -3.23
H 2.95 -1.10 -3.73
SMILES: Cc1ccc(C[C@@](N)(O)C(F)(F)F)cc1

34
C13H19NO
H -2.46 -1.42 -0.31
C 0.34 -1.15 1.47
H -1.59 1.74 3.14
H -1.53 -0.75 -3.61
H 2.95 0.01 -2.69
H 0.99 -0.46 -4.17
C -1.54 0.33 1.52
C 0.70 1.13 4.50
C -1.37 -1.34 -0.37
C 0.43 -0.50 -1.97
C -1.03 0.93 2.67
H 0.88 -1.96 1.01
H 1.95 0.10 -0.39
H 1.77 -0.91 3.05
C 0.85 0.17 -3.30
H 0.17 0.99 -3.54
H -1.25 1.19 -0.79
H -2.48 0.66 1.11
H 1.77 1.28 4.43
H 0.83 -1.51 -1.93
H 2.45 1.70 -2.81
H 0.86 1.39 -0.93
C 1.38 0.48 -1.24
H -0.97 -2.34 -0.49
C 0.84 -0.55 2.62
O -1.61 0.77 -1.57
C 0.16 0.50 3.24
N -1.71 -1.24 -2.74
C -1.06 -0.56 -1.66
H -2.71 -1.23 -2.60
C 2.11 0.70 -2.58
H 0.23 2.09 4.68
C -0.85 -0.71 0.89
H 0.51 0.49 5.36
SMILES: Cc1ccc(C[C@@](N)(O)C2CCC2)cc1

29
C11H15NO2
H -2.26 2.17 -0.33
C 1.57 -1.87 -0.25
H 2.59 -3.02 -2.44
C 0.72 0.22 0.62
H 1.67 -2.95 -0.16
H 0.44 -1.69 1.56
H 2.42 0.69 -2.28
C 2.14 -1.22 -1.35
O -1.40 2.18 0.10
C -0.08 0.97 1.65
H -1.59 0.03 -1.26
C -2.23 -0.46 -0.54
H -0.15 0.39 2.57
H 2.81 -1.54 -3.37
H -2.45 -1.50 -0.71
H -3.17 2.08 2.08
C 1.30 0.87 -0.47
O -3.36 0.33 -0.10
C 1.99 0.16 -1.43
H 0.40 1.92 1.90
N -2.20 1.90 2.34
H -2.54 -0.59 1.63
C 0.87 -1.16 0.72
H 3.98 -1.99 -2.14
H -1.78 2.78 2.57
C -1.51 1.31 1.21
C 2.92 -1.99 -2.38
C -2.28 0.07 0.81
H 1.18 1.94 -0.56
SMILES: Cc1ccc(C[C@@](N)(O)[C@@H]2CO2)cc1